# Conformers (calculated, isolated molecules, atoms numbered as in the SMILES, hydrogens last, from a machine-learned potential, ±0.1 kcal/mol)

## OCC[C@@H]1C[C@@H]2NCC[C@H]12

conformer  shape                                                   energy above the lowest (kcal/mol)
1          H11-O1-C2-C3 -60°; O1-C2-C3-C4 -176°; C2-C3-C4-C5 178°  0.00
2          H11-O1-C2-C3 68°; O1-C2-C3-C4 -65°; C2-C3-C4-C5 -67°    0.05
3          H11-O1-C2-C3 60°; O1-C2-C3-C4 179°; C2-C3-C4-C5 178°    0.20
4          H11-O1-C2-C3 178°; O1-C2-C3-C4 63°; C2-C3-C4-C5 -77°    0.60
5          H11-O1-C2-C3 -180°; O1-C2-C3-C4 62°; C2-C3-C4-C5 172°   2.25

## OCC[C@@H]1C[C@H]2NCC[C@@H]12

conformer  shape                                                   energy above the lowest (kcal/mol)
1          H11-O1-C2-C3 -179°; O1-C2-C3-C4 63°; C2-C3-C4-C5 174°   0.00
2          H11-O1-C2-C3 -60°; O1-C2-C3-C4 -175°; C2-C3-C4-C5 175°  0.31
3          H11-O1-C2-C3 -63°; O1-C2-C3-C4 65°; C2-C3-C4-C5 173°    0.52
4          H11-O1-C2-C3 180°; O1-C2-C3-C4 178°; C2-C3-C4-C5 -73°   0.62
5          H11-O1-C2-C3 60°; O1-C2-C3-C4 176°; C2-C3-C4-C5 -71°    0.63

## OCC[C@@H]1C[C@H]2NCC[C@H]12

conformer  shape                                                  energy above the lowest (kcal/mol)
1          H11-O1-C2-C3 -176°; O1-C2-C3-C4 65°; C2-C3-C4-C5 173°  0.00
2          H11-O1-C2-C3 -69°; O1-C2-C3-C4 65°; C2-C3-C4-C5 170°   0.13
3          H11-O1-C2-C3 177°; O1-C2-C3-C4 -63°; C2-C3-C4-C5 -74°  0.32
4          H11-O1-C2-C3 66°; O1-C2-C3-C4 -65°; C2-C3-C4-C5 -73°   0.47
5          H11-O1-C2-C3 54°; O1-C2-C3-C4 -68°; C2-C3-C4-C5 -180°  0.48